Geometry, computed (isolated molecules, Å, at the energy minimum)

47
C19H23ClN4
C 1.152 -1.766 -2.254
H -1.095 5.110 3.189
C -0.635 4.119 3.286
H 1.414 5.678 1.272
N -0.243 -3.745 -2.500
C 0.136 -2.584 -1.772
C 0.310 3.904 2.131
H -2.197 3.048 2.520
H 1.890 5.202 2.910
C 1.388 0.929 0.352
C -2.134 -4.931 -3.497
H 0.456 -5.683 -2.880
C -3.834 -3.743 -4.412
C 1.742 2.319 3.555
H 2.086 3.194 4.108
C 1.298 2.692 2.144
H -1.713 -5.902 -3.274
C 0.939 -0.281 -0.348
H 0.921 1.862 4.109
H -0.077 4.119 4.224
N -3.313 -2.555 -4.100
C -0.080 -1.104 0.144
C 1.550 -0.635 -1.553
C -0.468 -2.231 -0.559
H 1.618 -2.031 -3.192
H -0.057 1.012 1.884
C -2.148 -2.566 -3.463
C 0.311 -5.007 -2.038
N -3.301 -4.930 -4.142
H -0.569 -0.883 1.081
H -0.259 3.868 1.197
C 0.821 1.469 1.437
H 3.367 3.524 1.776
H 2.566 1.608 3.505
H -1.722 -1.604 -3.206
C 2.331 3.617 1.454
H -2.220 3.135 4.138
H 2.342 -0.012 -1.948
C -1.481 -3.752 -3.126
H -0.329 -5.495 -1.296
H 2.259 1.411 -0.080
H -4.781 -3.738 -4.933
N -1.606 3.024 3.342
Cl -1.724 -3.231 0.086
H 2.283 3.538 0.368
C 1.524 4.836 1.951
H 1.280 -4.808 -1.590

Structure: CN(c1cncnc1)c1ccc(/C=C/[C@@]2(C)CC[C@@H]2CN)cc1Cl

47
C19H23ClN4
H -1.296 -4.473 4.759
C -1.152 0.919 1.525
N -1.307 -3.332 3.042
H -4.001 -0.173 0.105
H 0.507 -0.853 -1.127
C -2.893 -1.667 4.496
C -3.020 0.277 0.177
H -2.857 0.704 -1.915
H 3.421 2.260 -1.845
H -3.198 1.220 4.165
H 3.531 -1.352 -1.130
C -2.594 -1.316 3.176
H 4.190 -0.924 -3.995
H 2.308 -2.386 -1.885
C -0.495 1.401 0.401
C 3.817 -0.006 -3.522
C -1.768 -2.217 2.489
H 2.545 2.154 -0.314
C 0.869 1.569 -2.426
C 2.981 1.570 -1.124
C 1.516 -0.510 -0.906
H 0.477 1.857 0.512
C -3.824 0.787 3.379
H 4.455 1.330 -4.942
C 2.570 -1.359 -1.644
N 3.594 1.091 -4.467
N -2.438 -2.788 5.059
H -4.172 1.584 2.728
H 1.213 2.045 -3.339
H -1.015 2.388 -2.737
C -2.418 0.335 1.432
C 2.540 -0.329 -2.788
C -1.090 1.308 -0.857
H 1.625 -0.396 0.172
C -1.669 -3.566 4.306
C -2.375 0.767 -0.949
H 3.777 0.956 -0.700
C -0.403 1.793 -2.067
H 2.944 0.797 -5.184
H -1.474 -2.022 1.465
H 1.766 -0.612 -3.509
H 4.580 0.314 -2.811
N -3.102 -0.178 2.566
H -3.511 -1.037 5.120
Cl -0.378 1.048 3.066
C 1.914 0.706 -1.791
H -4.693 0.316 3.836

Structure: CN(c1cncnc1)c1ccc(/C=C\[C@@]2(C)CC[C@@H]2CN)cc1Cl